**Reaction enthalpies from bond strengths (calculated, isolated molecules, 298.15 K, bond dissociation enthalpies in kcal/mol, ±0.6 kcal/mol)**

Cc1ccc(CC(C#N)CO)cc1 + methane (C) -> Cc1ccc(CC(C)C#N)cc1 + methanol (CO); broken C-C in Cc1ccc(CC(C#N)CO)cc1 80.4, C-H in methane (C) 104.7; formed C-C in Cc1ccc(CC(C)C#N)cc1 82.8, C-H in methanol (CO) 96.0; ΔH 185.1 - 178.8 = 6.3 kcal/mol

N#CC(Br)Cc1ccc(N)cc1 + chlorine (ClCl) -> hydrogen chloride (Cl) + N#CC(Br)C(Cl)c1ccc(N)cc1; broken H-C in N#CC(Br)Cc1ccc(N)cc1 86.4, Cl-Cl in chlorine (ClCl) 57.8; formed H-Cl in hydrogen chloride (Cl) 103.0, C-Cl in N#CC(Br)C(Cl)c1ccc(N)cc1 68.1; ΔH 144.2 - 171.1 = -26.9 kcal/mol

N#CC(C#N)Cc1ccc(C(F)(F)F)cc1 + hydrogen bromide (Br) -> FC(F)(F)c1ccc(CBr)cc1 + N#CCC#N; broken C-C in N#CC(C#N)Cc1ccc(C(F)(F)F)cc1 64.9, Br-H in hydrogen bromide (Br) 87.2; formed C-Br in FC(F)(F)c1ccc(CBr)cc1 57.9, C-H in N#CCC#N 88.5; ΔH 152.1 - 146.4 = 5.7 kcal/mol

N#CC(CC(=O)O)B(O)O + hydrogen bromide (Br) -> O=C(O)CBr + N#CCB(O)O; broken C-C in N#CC(CC(=O)O)B(O)O 75.9, Br-H in hydrogen bromide (Br) 87.2; formed C-Br in O=C(O)CBr 62.0, C-H in N#CCB(O)O 91.9; ΔH 163.1 - 153.9 = 9.2 kcal/mol

N#CC(CC=O)C(F)F + hydrogen bromide (Br) -> FC(F)Br + N#CCCC=O; broken C-C in N#CC(CC=O)C(F)F 83.9, Br-H in hydrogen bromide (Br) 87.2; formed C-Br in FC(F)Br 70.0, C-H in N#CCCC=O 93.5; ΔH 171.1 - 163.5 = 7.6 kcal/mol